# Calculated isomers (isolated molecules, 298.15 K, from a machine-learned potential, ±0.2 kcal/mol)

## C10H13FNP

isomer	relative enthalpy (kcal/mol)
CP(C)C/N=C/c1ccc(F)cc1	0.0
CP(C)C/N=C\c1ccc(F)cc1	6.1

## C11H16N2

isomer	relative enthalpy (kcal/mol)
CC(C)[C@H]1C[C@@H](C)c2ccnnc21	0.0
CC(C)[C@H]1C[C@H](C)c2ccnnc21	0.3

## C11H20O

isomer	relative enthalpy (kcal/mol)
CC(C)(C)[C@H]1CO[C@@H](C2CC2)C1	0.0
CC(C)(C)[C@H]1CO[C@H](C2CC2)C1	0.2

## C8H19N3OS

isomer	relative enthalpy (kcal/mol)
NC[C@]1(CCO)[C@@H](N)CCS[C@@H]1N	0.0
NC[C@@]1(CCO)[C@@H](N)CCS[C@H]1N	1.1
NC[C@]1(CCO)[C@@H](N)CCS[C@H]1N	1.8
NC[C@]1(CCO)[C@H](N)CCS[C@H]1N	4.3

## C14H23N4O4P

isomer	relative enthalpy (kcal/mol)
CO[C@H](C=O)[P@@](C)N1CC[C@H]1OC[C@H](C)c1cnnc(NO)c1	0.0
CO[C@H](C=O)[P@](C)N1CC[C@H]1OC[C@@H](C)c1cnnc(NO)c1	0.1
CO[C@H](C=O)[P@](C)N1CC[C@@H]1OC[C@@H](C)c1cnnc(NO)c1	1.7
CO[C@H](C=O)[P@](C)N1CC[C@@H]1OC[C@H](C)c1cnnc(NO)c1	2.3

## C5H8OS

isomer	relative enthalpy (kcal/mol)
CS/C=C\[C@H]1CO1	0.0
CS/C=C/[C@H]1CO1	0.1

## C18H29FO3

isomer	relative enthalpy (kcal/mol)
C#C[C@H]1CC[C@](F)([C@@](C)(COC)C(C)(C)C)[C@H](C(=O)OC)C1	0.0
C#C[C@H]1CC[C@](F)([C@](C)(COC)C(C)(C)C)[C@H](C(=O)OC)C1	2.3
C#C[C@H]1CC[C@@](F)([C@](C)(COC)C(C)(C)C)[C@H](C(=O)OC)C1	5.1

## C10H12S

isomer	relative enthalpy (kcal/mol)
c1csc([C@H]2C[C@@H]2C2CC2)c1	0.0
c1csc([C@H]2C[C@H]2C2CC2)c1	0.2